**Computed geometry and vibrations (gas phase, Å, at the energy minimum)**

N[C@H]1[C@H](Cl)[C@]1(Cl)/N=N/c1cnon1, C5H5Cl2N5O:

Frequencies (harmonic, cm-1): 38, 54, 76, 127, 156, 182, 195, 216, 222, 306, 320, 388, 396, 505, 522, 553, 635, 673, 717, 766, 820, 832, 859, 863, 894, 935, 970, 1009, 1012, 1068, 1087, 1138, 1181, 1202, 1246, 1262, 1328, 1442, 1471, 1478, 1550, 1591, 1672, 3188, 3194, 3289, 3518, 3605
Zero-point energy: 72.6 kcal/mol
Entropy at 298.15 K (vibrations below 60 cm^-1 counted as 60): 463.9 J/(mol K)
Rotational constants (GHz): 1.015, 0.344, 0.286

18
N[C@H]1[C@H](Cl)[C@]1(Cl)/N=N/c1cnon1
N 1.5395 2.2799 1.9230
C 0.7141 1.1785 1.5894
C -0.7573 1.2738 1.6952
Cl -1.6977 0.0019 2.4274
C -0.1669 1.1193 0.3069
Cl -0.2163 2.5256 -0.7177
N -0.2387 -0.1634 -0.2647
N -0.2763 -0.2007 -1.5138
C -0.3331 -1.5266 -1.9742
C -0.4489 -2.7626 -1.2786
N -0.4739 -3.7231 -2.1513
O -0.3738 -3.1081 -3.3811
N -0.2920 -1.7595 -3.2572
H 1.1326 3.1559 1.6247
H 2.4470 2.1967 1.4858
H 1.1321 0.2107 1.8276
H -1.1732 2.2532 1.8817
H -0.5174 -2.9515 -0.2232

N[C@@H]1[C@@H](Cl)CS[C@H]1NC(=O)C1CCCCC1, C11H19ClN2OS:

Frequencies (harmonic, cm-1): 9, 29, 36, 64, 95, 141, 162, 172, 208, 212, 232, 272, 290, 302, 340, 366, 375, 420, 427, 438, 451, 504, 510, 520, 569, 719, 744, 760, 791, 802, 808, 847, 871, 892, 899, 910, 910, 946, 980, 1003, 1014, 1054, 1061, 1067, 1092, 1094, 1118, 1121, 1148, 1157, 1174, 1203, 1210, 1224, 1227, 1260, 1278, 1286, 1290, 1304, 1326, 1333, 1340, 1362, 1366, 1376, 1389, 1391, 1394, 1412, 1417, 1489, 1491, 1493, 1495, 1499, 1512, 1519, 1650, 1725, 2970, 3010, 3017, 3018, 3027, 3034, 3037, 3076, 3078, 3079, 3080, 3085, 3089, 3090, 3113, 3149, 3488, 3584, 3638
Zero-point energy: 188.8 kcal/mol
Entropy at 298.15 K (vibrations below 60 cm^-1 counted as 60): 538.9 J/(mol K)
Rotational constants (GHz): 0.982, 0.174, 0.161

35
N[C@@H]1[C@@H](Cl)CS[C@H]1NC(=O)C1CCCCC1
N 1.4411 3.1208 0.9239
C 0.1603 3.1124 0.2483
C -0.5312 4.4597 0.3748
Cl 0.2874 5.6942 -0.6266
C -1.9673 4.2641 -0.0550
S -2.4659 2.7795 0.8625
C -0.7786 2.0822 0.9008
N -0.7900 0.7908 0.2406
C 0.1876 -0.1288 0.4396
O 1.1805 0.1207 1.1102
C -0.0373 -1.4814 -0.1981
C 1.1559 -1.8651 -1.0736
C 0.9725 -3.2583 -1.6656
C 0.7494 -4.2980 -0.5729
C -0.4348 -3.9170 0.3088
C -0.2529 -2.5252 0.9027
H 2.1061 3.6840 0.4104
H 1.7971 2.1746 0.9988
H 0.2102 2.8678 -0.8219
H -0.4695 4.8052 1.4043
H -2.0355 4.1094 -1.1297
H -2.6081 5.0916 0.2356
H -0.4701 1.9362 1.9352
H -1.5915 0.5586 -0.3193
H -0.9361 -1.4427 -0.8234
H 2.0541 -1.8352 -0.4533
H 1.2887 -1.1271 -1.8672
H 0.1092 -3.2548 -2.3384
H 1.8414 -3.5217 -2.2696
H 1.6490 -4.3679 0.0452
H 0.5886 -5.2824 -1.0145
H -0.5643 -4.6466 1.1090
H -1.3504 -3.9383 -0.2903
H -1.1170 -2.2518 1.5113
H 0.6214 -2.5094 1.5573